# Computed isomers (isolated molecules, 298.15 K, from a machine-learned potential, ±0.9 kJ/mol)

## C8H15NO2S

isomer                     enthalpy above the lowest of these (kJ/mol)
CN(/C=C/C1CC1)CS(C)(=O)=O  0.0
CN(/C=C\C1CC1)CS(C)(=O)=O  13.5

## C15H17N3S2

isomer                                     enthalpy above the lowest of these (kJ/mol)
C#C[C@@H](Cc1nsnc1N)[C@@H](SC)c1cccc(C)c1  0.0
C#C[C@@H](Cc1nsnc1N)[C@H](SC)c1cccc(C)c1   6.8

## C6H9F3O3

isomer                          enthalpy above the lowest of these (kJ/mol)
CO[C@@H]1C[C@@H](OC(F)(F)F)CO1  0.0
CO[C@@H]1C[C@H](OC(F)(F)F)CO1   3.3